Relaxed molecules: calculated positions (Å); atoms in the order of the SMILES, hydrogens last

{"atoms": ["C", "C", "O", "O", "C", "C", "C", "C", "B", "O", "O", "C", "C", "H", "H", "H", "H", "H", "H", "H", "H", "H", "H", "H"],
 "positions": [[0.617, 0.43, -3.585], [0.275, 0.212, -2.14], [1.102, 0.031, -1.278], [-1.043, 0.273, -1.942], [-1.579, 0.148, -0.581], [-1.15, 1.282, 0.29], [-0.594, 1.103, 1.489], [-0.26, -0.236, 2.065], [1.325, -0.358, 2.265], [1.79, -0.505, 3.539], [2.201, -0.318, 1.24], [-0.752, -1.36, 1.21], [-1.307, -1.196, 0.008], [-0.178, 0.078, -4.235], [0.745, 1.5, -3.746], [1.555, -0.068, -3.81], [-2.645, 0.24, -0.797], [-1.354, 2.279, -0.079], [-0.344, 1.972, 2.085], [-0.697, -0.321, 3.064], [2.749, -0.567, 3.548], [1.793, -0.205, 0.369], [-0.62, -2.364, 1.594], [-1.626, -2.052, -0.573]]}

Bonds of each atom but hydrogen, with their lengths:
C1: C2 1.501, H14 1.086, H15 1.090, H16 1.086
C2: C1 1.501, O3 1.208, O4 1.334
O3: C2 1.208
O4: C2 1.334, C5 1.468
C5: O4 1.468, C6 1.493, C13 1.492, H17 1.092
C6: C5 1.493, C7 1.334, H18 1.082
C7: C6 1.334, C8 1.495, H19 1.083
C8: C7 1.495, B9 1.602, C12 1.495, H20 1.094
B9: C8 1.602, O10 1.364, O11 1.349
O10: B9 1.364, H21 0.961
O11: B9 1.349, H22 0.968
C12: C8 1.495, C13 1.334, H23 1.083
C13: C5 1.492, C12 1.334, H24 1.083

Double bonds: C2=O3, C6=C7, C12=C13

SMILES: CC(=O)O[C@@H]1C=C[C@H](B(O)O)C=C1


{"atoms": ["C", "C", "C", "C", "C", "C", "N", "C", "C", "F", "N", "H", "H", "H", "H", "H", "H", "H", "H", "H"],
 "positions": [[-1.803, -1.588, -0.832], [-1.155, -0.475, -1.196], [-1.429, 0.216, -2.499], [-0.127, 0.108, -0.306], [0.607, 1.235, -0.669], [1.543, 1.712, 0.236], [1.76, 1.135, 1.416], [1.014, 0.054, 1.67], [1.273, -0.645, 2.974], [2.284, -1.578, 2.79], [0.087, -0.48, 0.882], [-2.555, -2.021, -1.477], [-1.585, -2.069, 0.108], [-1.755, 1.245, -2.34], [-2.209, -0.307, -3.045], [-0.537, 0.249, -3.127], [0.459, 1.73, -1.616], [2.137, 2.588, 0.011], [0.384, -1.176, 3.3], [1.609, 0.069, 3.722]]}

Bonds of each atom but hydrogen, with their lengths:
C1: C2 1.338, H12 1.081, H13 1.078
C2: C1 1.338, C3 1.500, C4 1.479
C3: C2 1.500, H14 1.091, H15 1.086, H16 1.091
C4: C2 1.479, C5 1.393, N11 1.343
C5: C4 1.393, C6 1.387, H17 1.079
C6: C5 1.387, N7 1.331, H18 1.082
N7: C6 1.331, C8 1.338
C8: N7 1.338, C9 1.502, N11 1.329
C9: C8 1.502, F10 1.388, H19 1.086, H20 1.087
F10: C9 1.388
N11: C4 1.343, C8 1.329

Double bond: C1=C2
Aromatic bonds: C4:C5, C4:N11, C5:C6, C6:N7, N7:C8, C8:N11

SMILES: C=C(C)c1ccnc(CF)n1